Relaxed molecules, computed positions (Å). Atoms in the order of the SMILES, hydrogens last

FC(F)CO/C=C\OC(F)(F)F

atom x y z
F1 3.627 1.837 -0.483
C2 2.477 1.290 -0.018
F3 2.776 0.054 0.460
C4 1.498 1.177 -1.161
O5 0.234 0.751 -0.701
C6 0.082 -0.594 -0.572
C7 -0.942 -1.121 0.087
O8 -1.850 -0.292 0.725
C9 -2.957 -0.901 1.185
F10 -2.675 -1.867 2.064
F11 -3.669 -1.466 0.208
F12 -3.703 0.005 1.781
H13 2.104 1.892 0.809
H14 1.361 2.159 -1.606
H15 1.907 0.495 -1.911
H16 0.815 -1.235 -1.038
H17 -1.086 -2.184 0.170

Double bond: C6=C7

Angles: F1–C2–F3 108°, F1–C2–C4 109°, F3–C2–C4 110°, C2–C4–O5 111°, C4–O5–C6 115°, O5–C6–C7 122°, C6–C7–O8 120°, C7–O8–C9 115°, O8–C9–F10 112°, O8–C9–F11 112°, O8–C9–F12 108°, F10–C9–F11 107°, F10–C9–F12 109°, F11–C9–F12 109°

Fc1ccc(CO/C=C\c2ccco2)cc1

atom x y z
F1 0.820 0.621 -4.901
C2 0.758 -0.024 -3.724
C3 0.574 -1.394 -3.725
C4 0.505 -2.049 -2.500
C5 0.629 -1.347 -1.304
C6 0.596 -2.081 0.011
O7 0.103 -1.274 1.071
C8 -1.227 -1.007 0.984
C9 -1.774 0.059 1.579
C10 -1.044 1.071 2.300
C11 0.263 1.246 2.657
C12 0.327 2.496 3.347
C13 -0.937 2.985 3.362
O14 -1.788 2.134 2.731
C15 0.807 0.035 -1.342
C16 0.871 0.707 -2.555
H17 0.478 -1.924 -4.660
H18 0.349 -3.121 -2.481
H19 -0.007 -2.989 -0.078
H20 1.599 -2.370 0.320
H21 -1.821 -1.723 0.426
H22 -2.844 0.183 1.507
H23 1.062 0.556 2.460
H24 1.195 2.964 3.776
H25 -1.377 3.879 3.762
H26 0.881 0.589 -0.415
H27 1.004 1.777 -2.604

Double bond: C8=C9
Aromatic bonds: C2:C3, C2:C16, C3:C4, C4:C5, C5:C15, C10:C11, C10:O14, C11:C12, C12:C13, C13:O14, C15:C16

Angles: F1–C2–C3 119°, F1–C2–C16 119°, C3–C2–C16 122°, C2–C3–C4 118°, C3–C4–C5 121°, C4–C5–C6 120°, C4–C5–C15 119°, C6–C5–C15 121°, C5–C6–O7 112°, C6–O7–C8 114°, O7–C8–C9 122°, C8–C9–C10 125°, C9–C10–C11 135°, C9–C10–O14 115°, C11–C10–O14 110°, C10–C11–C12 106°, C11–C12–C13 106°, C12–C13–O14 111°, C10–O14–C13 107°, C5–C15–C16 121°, C2–C16–C15 119°

FC(F)(F)O[C@@H]1N[C@H]1C(F)(F)F

atom x y z
F1 -0.057 0.633 3.603
C2 0.098 -0.148 2.555
F3 1.343 -0.616 2.543
F4 -0.711 -1.204 2.687
O5 -0.196 0.571 1.451
C6 -0.014 -0.120 0.247
N7 1.255 0.082 -0.409
C8 0.047 0.702 -0.962
C9 -0.556 0.171 -2.225
F10 -0.472 -1.165 -2.287
F11 0.065 0.657 -3.301
F12 -1.844 0.501 -2.318
H13 -0.483 -1.093 0.218
H14 1.521 -0.748 -0.928
H15 0.004 1.778 -0.873

Angles: F1–C2–F3 109°, F1–C2–F4 109°, F1–C2–O5 108°, F3–C2–F4 107°, F3–C2–O5 113°, F4–C2–O5 112°, C2–O5–C6 114°, O5–C6–N7 116°, O5–C6–C8 116°, N7–C6–C8 61°, C6–N7–C8 60°, C6–C8–N7 59°, C6–C8–C9 119°, N7–C8–C9 120°, C8–C9–F10 112°, C8–C9–F11 111°, C8–C9–F12 111°, F10–C9–F11 107°, F10–C9–F12 108°, F11–C9–F12 108°

O=Cc1ccc(CCl)[nH]1

atom x y z
O1 3.054 -1.020 0.738
C2 2.508 0.051 0.932
C3 1.135 0.315 0.558
C4 0.354 1.450 0.696
C5 -0.910 1.150 0.147
C6 -0.865 -0.156 -0.305
C7 -1.917 -0.965 -0.957
Cl8 -1.496 -1.359 -2.660
N9 0.375 -0.647 -0.045
H10 3.039 0.889 1.409
H11 0.671 2.376 1.142
H12 -1.764 1.801 0.082
H13 -2.850 -0.414 -0.980
H14 -2.071 -1.918 -0.461
H15 0.736 -1.551 -0.302

Double bond: O1=C2
Aromatic bonds: C3:C4, C3:N9, C4:C5, C5:C6, C6:N9

Angles: O1–C2–C3 123°, C2–C3–C4 131°, C2–C3–N9 121°, C4–C3–N9 108°, C3–C4–C5 107°, C4–C5–C6 107°, C5–C6–C7 130°, C5–C6–N9 108°, C7–C6–N9 122°, C6–C7–Cl8 112°, C3–N9–C6 110°

CC(C)CC(=O)/C=C(\O)[N+](=O)[O-]

atom x y z
C1 2.167 1.022 1.880
C2 1.291 0.258 0.896
C3 1.646 -1.223 0.888
C4 -0.189 0.469 1.254
C5 -1.102 -0.186 0.262
O6 -1.751 -1.196 0.556
C7 -1.174 0.382 -1.079
C8 -1.946 -0.244 -1.989
O9 -2.661 -1.319 -1.808
N10 -2.043 0.282 -3.375
O11 -2.722 -0.350 -4.158
O12 -1.429 1.311 -3.614
H13 2.009 0.654 2.895
H14 3.221 0.892 1.637
H15 1.944 2.089 1.868
H16 1.461 0.663 -0.106
H17 1.464 -1.663 1.870
H18 2.699 -1.363 0.645
H19 1.055 -1.782 0.161
H20 -0.404 1.540 1.278
H21 -0.398 0.046 2.238
H22 -0.631 1.270 -1.355
H23 -2.504 -1.552 -0.847

Double bonds: C5=O6, C7=C8, N10=O11

Angles: C1–C2–C3 111°, C1–C2–C4 110°, C3–C2–C4 111°, C2–C4–C5 112°, C4–C5–O6 121°, C4–C5–C7 118°, O6–C5–C7 121°, C5–C7–C8 118°, C7–C8–O9 127°, C7–C8–N10 120°, O9–C8–N10 113°, C8–N10–O11 117°, C8–N10–O12 117°, O11–N10–O12 126°

C=C[C@@H](CCl)N/C=C\C#CC

atom x y z
C1 1.380 -1.271 3.303
C2 0.327 -0.950 2.556
C3 0.264 -1.164 1.071
C4 -0.781 -2.229 0.791
Cl5 -0.903 -2.584 -0.958
N6 -0.123 0.064 0.398
C7 0.699 1.166 0.504
C8 0.804 2.124 -0.439
C9 0.107 2.024 -1.674
C10 -0.505 1.874 -2.708
C11 -1.234 1.711 -3.962
H12 2.276 -1.688 2.860
H13 1.376 -1.125 4.373
H14 -0.559 -0.516 3.005
H15 1.236 -1.536 0.722
H16 -0.518 -3.159 1.285
H17 -1.764 -1.897 1.115
H18 -0.465 -0.083 -0.543
H19 1.242 1.253 1.436
H20 1.421 2.987 -0.248
H21 -0.889 0.828 -4.497
H22 -2.301 1.601 -3.780
H23 -1.086 2.576 -4.605

Double bonds: C1=C2, C7=C8
Triple bond: C9#C10

Angles: C1–C2–C3 124°, C2–C3–C4 108°, C2–C3–N6 110°, C4–C3–N6 109°, C3–C4–Cl5 112°, C3–N6–C7 119°, N6–C7–C8 124°, C7–C8–C9 121°, C8–C9–C10 177°, C9–C10–C11 179°

CO[C@@H](Cl)COC(C)=O

atom x y z
C1 1.332 2.205 1.215
O2 0.864 1.587 0.025
C3 -0.467 1.268 0.060
Cl4 -1.515 2.749 -0.077
C5 -0.802 0.403 -1.133
O6 -0.079 -0.829 -1.101
C7 -0.571 -1.766 -0.263
C8 0.224 -3.032 -0.354
O9 -1.524 -1.584 0.449
H10 2.402 2.330 1.098
H11 0.857 3.176 1.354
H12 1.127 1.572 2.081
H13 -0.761 0.807 1.002
H14 -1.871 0.212 -1.155
H15 -0.481 0.909 -2.039
H16 1.274 -2.822 -0.164
H17 -0.156 -3.749 0.364
H18 0.146 -3.435 -1.362

Double bond: C7=O9

Angles: C1–O2–C3 114°, O2–C3–Cl4 112°, O2–C3–C5 109°, Cl4–C3–C5 106°, C3–C5–O6 111°, C5–O6–C7 115°, O6–C7–C8 111°, O6–C7–O9 123°, C8–C7–O9 126°

COC(=O)N(C(=O)O)c1ccc(C#N)cc1

atom x y z
C1 -1.873 2.866 0.289
O2 -1.150 1.639 0.081
C3 -1.528 0.956 -0.989
O4 -2.415 1.316 -1.744
N5 -0.799 -0.203 -1.141
C6 -1.014 -1.135 -2.208
O7 -0.351 -2.128 -2.271
O8 -1.959 -0.813 -3.068
C9 0.234 -0.542 -0.203
C10 -0.002 -1.530 0.741
C11 0.991 -1.859 1.651
C12 2.216 -1.193 1.606
C13 3.241 -1.519 2.557
N14 4.066 -1.777 3.326
C15 2.451 -0.207 0.646
C16 1.456 0.113 -0.264
H17 -2.928 2.657 0.433
H18 -1.438 3.296 1.182
H19 -1.741 3.523 -0.564
H20 -2.360 0.046 -2.803
H21 -0.952 -2.044 0.754
H22 0.823 -2.627 2.391
H23 3.407 0.295 0.615
H24 1.623 0.870 -1.016

Double bonds: C3=O4, C6=O7
Triple bond: C13#N14
Aromatic bonds: C9:C10, C9:C16, C10:C11, C11:C12, C12:C15, C15:C16

Angles: C1–O2–C3 114°, O2–C3–O4 124°, O2–C3–N5 112°, O4–C3–N5 124°, C3–N5–C6 123°, C3–N5–C9 120°, C6–N5–C9 116°, N5–C6–O7 120°, N5–C6–O8 116°, O7–C6–O8 124°, N5–C9–C10 119°, N5–C9–C16 120°, C10–C9–C16 121°, C9–C10–C11 120°, C10–C11–C12 120°, C11–C12–C13 120°, C11–C12–C15 120°, C13–C12–C15 120°, C12–C13–N14 180°, C12–C15–C16 120°, C9–C16–C15 120°